Computed heats of reaction (isolated molecules, 298.15 K, ±2 kJ/mol)

reaction: type; reaction enthalpy (kJ/mol); ΔG (kJ/mol)
C1=CN(C2CC2)CC1 + hydrogen, [H][H] = C1CCN(C2CC2)C1: hydrogenation of the C=C bond; -103.4; -67.8